**Conformers of NCNCC1CC1 (calculated, isolated molecules, atoms numbered as in the SMILES, hydrogens last, machine-learned potential, ±0.4 kJ/mol)**

conformer	shape	ΔE (kJ/mol)
1	H8-N1-C2-N3 48°; N1-C2-N3-C4 78°; C2-N3-C4-C5 175°; N3-C4-C5-C6 -153°	0.0
2	H8-N1-C2-N3 69°; N1-C2-N3-C4 176°; C2-N3-C4-C5 176°; N3-C4-C5-C6 -155°	0.2
3	H8-N1-C2-N3 66°; N1-C2-N3-C4 176°; C2-N3-C4-C5 -176°; N3-C4-C5-C6 84°	1.5
4	H8-N1-C2-N3 62°; N1-C2-N3-C4 -93°; C2-N3-C4-C5 72°; N3-C4-C5-C6 -93°	2.8
5	H8-N1-C2-N3 70°; N1-C2-N3-C4 173°; C2-N3-C4-C5 63°; N3-C4-C5-C6 78°	3.2